## Computed geometry (isolated molecules, Å, at the energy minimum)

### OC/C=C\[C@H](O)Oc1ccccc1, C10H12O3

Rotational constants (GHz): 1.871, 0.439, 0.407

25
OC/C=C\[C@H](O)Oc1ccccc1 C10H12O3
H -2.8256 -3.2497 -0.8262
C -0.7695 -2.9310 -1.2189
H 1.5691 -1.1905 0.5388
H -2.5043 -2.0547 -2.0673
H 1.1418 0.4465 2.0461
H -0.6807 -3.7825 -1.8853
C -2.1714 -2.4185 -1.0895
C 0.3521 -2.4887 -0.6459
O -0.1249 -1.5048 1.5307
O 0.0557 -0.1584 -0.3751
H 1.6321 4.6038 1.1186
C 0.3294 2.1267 -0.7936
O -2.3712 -1.4314 -0.0970
C 0.4939 1.0610 0.0878
C 1.3131 3.6134 0.8285
H -0.1075 1.9377 -1.7638
H 1.9057 2.7015 2.6753
C 1.0567 1.2608 1.3440
H -1.0528 -1.6979 1.3302
H -1.8389 -0.6632 -0.3412
H 1.2699 -3.0135 -0.8742
H 0.6082 4.2219 -1.1089
C 0.5135 -1.3310 0.3083
C 1.4698 2.5438 1.6990
C 0.7361 3.3987 -0.4203

### OC/C=C/[C@H](O)[SiH3], C4H10O2Si

Rotational constants (GHz): 3.910, 0.934, 0.843

17
OC/C=C/[C@H](O)[SiH3] C4H10O2Si
H 0.8756 1.4263 0.5437
H -1.6367 -2.6660 0.1859
C 0.8262 0.8018 -0.3409
O -1.5296 1.0862 1.2421
H 1.8722 0.1103 -2.0650
C -0.2700 0.0830 -0.5951
H -0.2930 -0.5578 -1.4722
C 2.0427 0.7684 -1.2081
C -1.5054 0.0709 0.2461
H -0.5116 -1.7067 2.0936
H -2.3772 0.1591 -0.4156
H -2.9256 -1.6143 1.9285
H -1.3906 1.9330 0.8088
O 3.2020 0.3756 -0.4842
H 2.2720 1.7622 -1.5901
H 3.0070 -0.4603 -0.0555
Si -1.6580 -1.5718 1.1781